**Heats of reaction (computed, gas phase, 298.15 K, machine-learned potential, ±0.5 kcal/mol)**

reaction: type | ΔH (kcal/mol) | ΔG (kcal/mol)
N#CCC[N+](=O)[O-] + C = CCC#N + C[N+](=O)[O-]: exchange of groups with methane | 0.3 | -2.3
N#CCC[N+](=O)[O-] + O = NC(=O)CC[N+](=O)[O-]: addition of water to the C≡N bond | -21.6 | -10.1